Calculated electron affinities of radicals (gas phase, 298.15 K, from a machine-learned potential, ±0.5 kcal/mol)

radical: anion, electron affinity (kcal/mol)
[O]C(=O)CCCCO: O=C([O-])CCCCO, 89.1
O=C(O)[CH]CCCO: O=C(O)[CH-]CCCO, 52.2